**Conformers of C=CCC(O)(OC)OC (computed, gas phase, atoms numbered as in the SMILES, hydrogens last, machine-learned potential, ±0.4 kJ/mol)**

| conformer | shape | energy above the lowest (kJ/mol) |
| --- | --- | --- |
| 1 | C1-C2-C3-C4 -128°; C2-C3-C4-O5 -66°; C3-C4-O5-H15 135°; C3-C4-O6-C7 174°; C3-C4-O8-C9 60° | 0.0 |
| 2 | C1-C2-C3-C4 -109°; C2-C3-C4-O5 64°; C3-C4-O5-H15 -68°; C3-C4-O6-C7 -175°; C3-C4-O8-C9 -60° | 1.8 |
| 3 | C1-C2-C3-C4 108°; C2-C3-C4-O5 -59°; C3-C4-O5-H15 42°; C3-C4-O6-C7 179°; C3-C4-O8-C9 76° | 2.2 |
| 4 | C1-C2-C3-C4 -126°; C2-C3-C4-O5 -54°; C3-C4-O5-H15 -135°; C3-C4-O6-C7 -173°; C3-C4-O8-C9 -63° | 5.1 |
| 5 | C1-C2-C3-C4 -131°; C2-C3-C4-O5 -164°; C3-C4-O5-H15 -136°; C3-C4-O6-C7 -173°; C3-C4-O8-C9 -65° | 7.2 |